**Calculated interaction energies (gas phase, molecules kept rigid in the shapes that they have in contact, zero with the same shapes far apart, from a machine-learned potential, ±0.004 eV)**

CN(C)C#[N+][O-] and ethylene, C=C, N···C:

distance (Å): energy (eV)
2.97: -0.074
3.17: -0.130
3.37: -0.142
3.57: -0.135
3.77: -0.120
4.07: -0.095
4.37: -0.073
4.87: -0.047
5.37: -0.030
6.37: -0.014
7.37: -0.007
9.37: -0.002

pyrrole, c1cc[nH]c1 and naphthalene, c1ccc2ccccc2c1, N···C:

3.03: -0.139
3.23: -0.230
3.43: -0.252
3.63: -0.240
3.83: -0.214
4.13: -0.171
4.43: -0.133
4.93: -0.085
5.43: -0.055
6.43: -0.025
7.43: -0.013
9.43: -0.005

[SiH3][C@@H]1CN1 and ethanol, CCO, N···H:

1.51: -0.112
1.71: -0.317
1.91: -0.360
2.11: -0.337
2.31: -0.290
2.61: -0.217
2.91: -0.158
3.41: -0.093
3.91: -0.057
4.91: -0.024
5.91: -0.012
7.91: -0.004

dimethyl sulfide, CSC and ethylene, C=C, S···C:

3.44: -0.039
3.64: -0.087
3.84: -0.098
4.04: -0.092
4.24: -0.080
4.54: -0.060
4.84: -0.044
5.34: -0.025
5.84: -0.015
6.84: -0.006
7.84: -0.003
9.84: -0.001

C#C[C@@H](C)F and c1cnc[nH]1, H···N:

1.79: -0.090
1.99: -0.185
2.19: -0.206
2.39: -0.195
2.59: -0.171
2.89: -0.133
3.19: -0.101
3.69: -0.064
4.19: -0.042
5.19: -0.020
6.19: -0.011
8.19: -0.004

CC(O)(O)C=O and bromomethane, CBr, C···Br:

3.18: -0.087
3.38: -0.151
3.58: -0.166
3.78: -0.158
3.98: -0.140
4.28: -0.110
4.58: -0.084
5.08: -0.053
5.58: -0.033
6.58: -0.015
7.58: -0.008
9.58: -0.003